Conformers of C[C@H](Oc1nnno1)[C@H](N)CO[C@@H]1CCC[C@H](N(C)C)C1 (calculated, isolated molecules, atoms numbered as in the SMILES, hydrogens last, ±0.1 kcal/mol)

| conformer | shape | energy above the lowest (kcal/mol) |
| --- | --- | --- |
| 1 | C1-C2-O3-C4 83°; C2-O3-C4-N5 1°; C1-C2-C9-N10 -63°; C2-C9-N10-H27 162°; C2-C9-C11-O12 64°; O12 on C13 equatorial; N18 on C17 equatorial | 0.00 |
| 2 | C1-C2-O3-C4 102°; C2-O3-C4-N5 -10°; C1-C2-C9-N10 -73°; C2-C9-N10-H27 166°; C2-C9-C11-O12 52°; O12 on C13 equatorial; N18 on C17 equatorial | 0.67 |
| 3 | C1-C2-O3-C4 159°; C2-O3-C4-N5 -2°; C1-C2-C9-N10 47°; C2-C9-N10-H27 -74°; C2-C9-C11-O12 -176°; O12 on C13 equatorial; N18 on C17 equatorial | 4.51 |
| 4 | C1-C2-O3-C4 145°; C2-O3-C4-N5 176°; C1-C2-C9-N10 -60°; C2-C9-N10-H27 164°; C2-C9-C11-O12 -66°; O12 on C13 equatorial; N18 on C17 equatorial | 4.77 |
| 5 | C1-C2-O3-C4 80°; C2-O3-C4-N5 -179°; C1-C2-C9-N10 -174°; C2-C9-N10-H27 179°; C2-C9-C11-O12 -176°; O12 on C13 equatorial; N18 on C17 equatorial | 5.14 |